Heats of reaction, computed (isolated molecules, 298.15 K, machine-learned potential, ±0.7 kcal/mol):

reaction,ΔH (kcal/mol),Gibbs energy of reaction (kcal/mol),log10 K
CN(CCl)CNS(=O)(=O)CC1CC1 + Cl (hydrogen chloride) → CN(C)CNS(=O)(=O)CC1CC1 + ClCl (chlorine),34.2,33.7,-24.7
CC(C)CS(=O)(=O)NCN(C)C → CN(C)CNS(=O)(=O)CC1CC1 + [H][H] (hydrogen),37.9,29.6,-21.7